Molecules relaxed and distorted, calculated positions (Å). Atoms in the order of the SMILES, hydrogens last

CS[C@@H]1CC[C@@H](C(=O)O)CC1:

Relaxed:
25
positions
C 0.269 3.265 2.081
S -1.022 2.012 2.005
C -0.186 0.752 1.008
C 0.011 1.173 -0.443
C 0.671 0.061 -1.254
C -0.152 -1.217 -1.185
C 0.503 -2.334 -1.951
O 1.642 -2.355 -2.337
O -0.345 -3.369 -2.150
C -0.366 -1.648 0.272
C -1.011 -0.529 1.083
H 1.182 2.848 2.500
H 0.472 3.698 1.103
H -0.093 4.050 2.741
H 0.790 0.569 1.468
H 0.618 2.078 -0.498
H -0.967 1.418 -0.866
H 0.797 0.372 -2.292
H 1.671 -0.144 -0.867
H -1.137 -1.051 -1.634
H 0.161 -4.044 -2.618
H 0.607 -1.898 0.708
H -0.981 -2.546 0.311
H -2.013 -0.326 0.694
H -1.125 -0.836 2.123

0.452 eV higher:
25
positions
C 0.254 3.279 2.079
S -1.009 1.970 1.999
C -0.196 0.764 0.979
C 0.002 1.159 -0.440
C 0.637 0.080 -1.241
C -0.160 -1.219 -1.188
C 0.511 -2.340 -1.941
O 1.603 -2.372 -2.312
O -0.355 -3.360 -2.115
C -0.352 -1.658 0.270
C -0.983 -0.525 1.063
H 1.145 2.860 2.506
H 0.448 3.751 1.081
H -0.101 4.059 2.709
H 0.808 0.551 1.453
H 0.628 2.104 -0.464
H -0.962 1.461 -0.832
H 0.785 0.385 -2.259
H 1.644 -0.142 -0.896
H -1.139 -1.008 -1.612
H 0.197 -4.006 -2.633
H 0.584 -1.880 0.696
H -0.967 -2.507 0.317
H -2.051 -0.334 0.696
H -1.106 -0.832 2.108

C#CC[C@H]1CC[C@H](COC)C1:

2.384 eV higher:
27
positions
C -3.004 3.183 0.515
C -1.909 2.971 0.115
C -0.511 2.680 -0.353
C -0.035 1.332 0.029
C -0.032 0.987 1.484
C 0.345 -0.575 1.636
C -0.492 -1.114 0.363
C 0.389 -2.163 -0.342
O 1.547 -1.528 -0.905
C 2.318 -2.544 -1.643
C -0.800 0.138 -0.436
H -3.942 3.332 0.807
H -0.479 2.729 -1.390
H 0.093 3.458 0.049
H 1.164 1.185 -0.305
H -0.948 1.242 1.971
H 0.866 1.540 2.104
H -0.006 -0.966 2.517
H 1.344 -0.756 1.495
H -1.285 -1.536 0.654
H -0.332 -2.633 -1.188
H 0.640 -2.975 0.276
H 3.129 -1.925 -1.979
H 1.657 -2.908 -2.513
H 2.599 -3.344 -1.030
H -0.627 -0.015 -1.540
H -1.884 0.381 -0.371

Relaxed:
27
positions
C -2.969 3.138 0.526
C -1.848 2.930 0.133
C -0.490 2.660 -0.338
C 0.022 1.270 0.042
C 0.057 0.977 1.539
C 0.316 -0.529 1.584
C -0.454 -1.106 0.373
C 0.345 -2.153 -0.375
O 1.512 -1.557 -0.902
C 2.279 -2.483 -1.633
C -0.814 0.112 -0.507
H -3.955 3.331 0.869
H -0.468 2.773 -1.423
H 0.179 3.419 0.072
H 1.039 1.174 -0.349
H -0.919 1.212 1.972
H 0.811 1.558 2.072
H 0.008 -0.986 2.524
H 1.382 -0.718 1.453
H -1.369 -1.597 0.713
H -0.253 -2.573 -1.194
H 0.621 -2.977 0.297
H 3.166 -1.967 -1.989
H 1.718 -2.869 -2.490
H 2.581 -3.328 -1.007
H -0.621 -0.072 -1.563
H -1.871 0.356 -0.394